Isomers, calculated (gas phase, 298.15 K, ±1.2 kJ/mol)

C10H18N2OS

isomer	relative enthalpy (kJ/mol)
CC(=O)N[C@H]1C[C@H]2CS[C@]2(C)N(C)C1	59.3
CC(=O)N[C@H]1C[C@@H]2CS[C@@]2(C)N(C)C1	53.9
CC(=O)N[C@H]1C[C@H]2CS[C@@]2(C)N(C)C1	6.3
CC(=O)N[C@H]1C[C@@H]2CS[C@]2(C)N(C)C1	0.0

C13H15F3N2O3

isomer	relative enthalpy (kJ/mol)
O=C(c1cnno1)[C@H]1CC[C@H]2C[C@@H](OC(F)(F)F)C[C@H]2C1	5.9
O=C(c1cnno1)[C@H]1CC[C@H]2C[C@H](OC(F)(F)F)C[C@H]2C1	5.4
O=C(c1cnno1)[C@H]1CC[C@H]2C[C@@H](OC(F)(F)F)C[C@@H]2C1	0.3
O=C(c1cnno1)[C@H]1CC[C@H]2C[C@H](OC(F)(F)F)C[C@@H]2C1	0.0